**Conformers, computed (isolated molecules, atoms numbered as in the SMILES, hydrogens last, from a machine-learned potential, ±0.004 eV)**

FCOc1cccc(C(F)(F)F)c1

| conformer | shape | energy above the lowest (eV) |
| --- | --- | --- |
| 1 | F1-C2-O3-C4 77°; C2-O3-C4-C5 165°; C7-C8-C9-F10 -146° | 0.000 |
| 2 | F1-C2-O3-C4 77°; C2-O3-C4-C5 -16°; C7-C8-C9-F10 148° | 0.004 |
| 3 | F1-C2-O3-C4 -180°; C2-O3-C4-C5 179°; C7-C8-C9-F10 91° | 0.143 |
| 4 | F1-C2-O3-C4 -179°; C2-O3-C4-C5 1°; C7-C8-C9-F10 91° | 0.158 |

FCOc1cccc(Cl)c1

| conformer | shape | energy above the lowest (eV) |
| --- | --- | --- |
| 1 | F1-C2-O3-C4 77°; C2-O3-C4-C5 166° | 0.000 |
| 2 | F1-C2-O3-C4 77°; C2-O3-C4-C5 -15° | 0.000 |
| 3 | F1-C2-O3-C4 -179°; C2-O3-C4-C5 179° | 0.142 |
| 4 | F1-C2-O3-C4 -179°; C2-O3-C4-C5 0° | 0.148 |

Fc1cccc(OCC2CC2)c1

| conformer | shape | energy above the lowest (eV) |
| --- | --- | --- |
| 1 | C5-C6-O7-C8 -178°; C6-O7-C8-C9 178°; O7-C8-C9-C10 82° | 0.000 |
| 2 | C5-C6-O7-C8 -180°; C6-O7-C8-C9 -180°; O7-C8-C9-C10 36° | 0.026 |
| 3 | C5-C6-O7-C8 -180°; C6-O7-C8-C9 78°; O7-C8-C9-C10 149° | 0.035 |
| 4 | C5-C6-O7-C8 -167°; C6-O7-C8-C9 -94°; O7-C8-C9-C10 -45° | 0.075 |
| 5 | C5-C6-O7-C8 -172°; C6-O7-C8-C9 77°; O7-C8-C9-C10 -178° | 0.094 |